Bond dissociation enthalpy by substituent, calculated (gas phase, 298.15 K, ±0.5 kcal/mol):

{"substituent": "isopropyl", "molecule": "CC(C)C1CCN(CN)C(=O)C1", "product": "CC(C)C1[CH]CN(CN)C(=O)C1 + [H]", "bond_dissociation_enthalpy_kcal_per_mol": 99.6}
{"substituent": "fluoro", "molecule": "NCN1CCC(F)CC1=O", "product": "NCN1C[CH]C(F)CC1=O + [H]", "bond_dissociation_enthalpy_kcal_per_mol": 101.1}
{"substituent": "methyl", "molecule": "CC1CCN(CN)C(=O)C1", "product": "CC1[CH]CN(CN)C(=O)C1 + [H]", "bond_dissociation_enthalpy_kcal_per_mol": 100.0}
{"substituent": "amino", "molecule": "NCN1CCC(N)CC1=O", "product": "NCN1C[CH]C(N)CC1=O + [H]", "bond_dissociation_enthalpy_kcal_per_mol": 100.4}
{"substituent": "methylsulfonyl", "molecule": "CS(=O)(=O)C1CCN(CN)C(=O)C1", "product": "CS(=O)(=O)C1[CH]CN(CN)C(=O)C1 + [H]", "bond_dissociation_enthalpy_kcal_per_mol": 99.9}
{"substituent": "carboxy", "molecule": "NCN1CCC(C(=O)O)CC1=O", "product": "NCN1C[CH]C(C(=O)O)CC1=O + [H]", "bond_dissociation_enthalpy_kcal_per_mol": 100.7}
{"substituent": "cyclopropyl", "molecule": "NCN1CCC(C2CC2)CC1=O", "product": "NCN1C[CH]C(C2CC2)CC1=O + [H]", "bond_dissociation_enthalpy_kcal_per_mol": 99.8}
{"substituent": "dimethylamino", "molecule": "CN(C)C1CCN(CN)C(=O)C1", "product": "CN(C)C1[CH]CN(CN)C(=O)C1 + [H]", "bond_dissociation_enthalpy_kcal_per_mol": 99.8}